# Bond lengths and angles, calculated (gas phase, atoms numbered as in the SMILES, hydrogens last)

## C=CO[C@@H](/C=C/[SiH3])CCl

bond: length (Å)
C1=C2: 1.332
C2-O3: 1.359
O3-C4: 1.412
C4-C5: 1.506
C5=C6: 1.336
C6-Si7: 1.853
C4-C8: 1.516
C8-Cl9: 1.780

angle: value (degrees)
C1-C2-O3: 128.1
C2-O3-C4: 117.4
O3-C4-C5: 113.2
O3-C4-C8: 106.6
C5-C4-C8: 109.0
C4-C5-C6: 125.0
C5-C6-Si7: 122.4
C4-C8-Cl9: 111.6

## C=CO[C@@H](/C=C\[SiH3])CCl

bond: length (Å)
C1=C2: 1.332
C2-O3: 1.361
O3-C4: 1.418
C4-C5: 1.497
C5=C6: 1.338
C6-Si7: 1.869
C4-C8: 1.526
C8-Cl9: 1.781

angle: value (degrees)
C1-C2-O3: 128.1
C2-O3-C4: 117.8
O3-C4-C5: 108.2
O3-C4-C8: 108.4
C5-C4-C8: 111.9
C4-C5-C6: 125.7
C5-C6-Si7: 129.2
C4-C8-Cl9: 110.4

## C=CO[C@@H](/C=C/[SiH3])CO

bond: length (Å)
C1=C2: 1.329
C2-O3: 1.363
O3-C4: 1.422
C4-C5: 1.500
C5=C6: 1.338
C6-Si7: 1.853
C4-C8: 1.518
C8-O9: 1.409

angle: value (degrees)
C1-C2-O3: 121.8
C2-O3-C4: 115.3
O3-C4-C5: 112.9
O3-C4-C8: 105.4
C5-C4-C8: 111.3
C4-C5-C6: 125.0
C5-C6-Si7: 122.4
C4-C8-O9: 111.6

## C=CO[C@@H](/C=C\[SiH3])CO

bond: length (Å)
C1=C2: 1.331
C2-O3: 1.363
O3-C4: 1.427
C4-C5: 1.500
C5=C6: 1.338
C6-Si7: 1.868
C4-C8: 1.520
C8-O9: 1.410

angle: value (degrees)
C1-C2-O3: 127.8
C2-O3-C4: 116.8
O3-C4-C5: 112.4
O3-C4-C8: 105.3
C5-C4-C8: 111.0
C4-C5-C6: 125.0
C5-C6-Si7: 128.1
C4-C8-O9: 111.8

## C=CO[C@@H](/C=C\[SiH3])Oc1ccccc1

bond: length (Å)
C1=C2: 1.328
C2-O3: 1.370
O3-C4: 1.412
C4-C5: 1.500
C5=C6: 1.337
C6-Si7: 1.870
C4-O8: 1.400
O8-C9: 1.378
C9:C10: 1.390
C10:C11: 1.394
C11:C12: 1.387
C12:C13: 1.392
C13:C14: 1.386
C14:C9: 1.392

angle: value (degrees)
C1-C2-O3: 121.1
C2-O3-C4: 115.0
O3-C4-C5: 111.6
O3-C4-O8: 112.1
C5-C4-O8: 108.2
C4-C5-C6: 125.9
C5-C6-Si7: 128.8
C4-O8-C9: 118.0
O8-C9-C10: 123.9
O8-C9-C14: 115.4
C10-C9-C14: 120.7
C9-C10-C11: 118.9
C10-C11-C12: 121.0
C11-C12-C13: 119.4

## C=CO[C@@H](/C=C\[SiH3])[Si](C)(C)C

bond: length (Å)
C1=C2: 1.332
C2-O3: 1.362
O3-C4: 1.433
C4-C5: 1.491
C5=C6: 1.341
C6-Si7: 1.864
C4-Si8: 1.911
Si8-C9: 1.867
Si8-C10: 1.864
Si8-C11: 1.860

angle: value (degrees)
C1-C2-O3: 128.0
C2-O3-C4: 116.7
O3-C4-C5: 112.9
O3-C4-Si8: 106.6
C5-C4-Si8: 112.8
C4-C5-C6: 126.9
C5-C6-Si7: 128.9
C4-Si8-C9: 107.3
C4-Si8-C10: 107.0
C4-Si8-C11: 109.7
C9-Si8-C10: 110.8
C9-Si8-C11: 110.8
C10-Si8-C11: 111.0